One bond to hydrogen stretched or pressed, computed positions (Å) and forces (eV/Å, ±0.009). Atoms in the order of the SMILES, hydrogens last

molecule,bond,relaxed length (Å),length (Å),"force on H, away from its neighbour (eV/Å)",energy above the relaxed shape (eV)
Cc1ccc(C[C@@H](O)[C@H](O)C2CC2)cc1,C1–H18,1.089,1.196,-2.634,0.157
CS[C@@H]1COC(=O)[C@H]1Oc1ccccc1,C1–H18,1.088,1.001,3.725,0.148
CC(=O)N[C@@H]1C[C@H]1[N+](=O)[O-],C1–H12,1.087,1.000,3.780,0.151
CC(=O)Cc1cc(C2CCC2)[nH]n1,C4–H18,1.088,1.002,3.728,0.148
N#Cc1ccc(COC(=O)CC2CC2)cc1,C15–H28,1.081,1.404,-4.848,1.052
O=C(/C=C\CCO)Cc1ccncc1,C6–H19,1.095,1.423,-4.137,0.934

Cc1ccc(C[C@@H](O)[C@H](O)C2CC2)cc1:

atom x y z Fx Fy Fz
C1 4.207 2.000 -0.206 0.802 -0.997 -1.943
C2 2.714 1.844 -0.116 0.039 -0.039 -0.095
C3 2.063 1.887 1.117 0.061 0.009 0.004
C4 0.681 1.776 1.200 -0.023 0.001 -0.017
C5 -0.098 1.615 0.053 0.028 0.005 0.006
C6 -1.586 1.432 0.159 0.005 -0.004 -0.001
C7 -1.969 0.028 0.636 -0.001 0.001 -0.004
O8 -3.364 -0.061 0.864 0.008 -0.005 -0.006
C9 -1.529 -1.057 -0.340 0.004 0.011 0.012
O10 -2.306 -0.847 -1.523 0.002 0.005 0.011
C11 -1.726 -2.436 0.211 -0.028 0.009 -0.007
C12 -0.585 -3.079 0.938 0.015 -0.003 -0.003
C13 -0.971 -3.569 -0.432 0.012 0.009 0.025
C14 0.553 1.571 -1.178 0.008 -0.001 -0.002
C15 1.937 1.685 -1.261 -0.056 0.004 -0.007
H16 4.702 1.537 0.646 0.034 -0.046 -0.078
H17 4.487 3.053 -0.217 0.039 -0.024 -0.089
H18 4.633 1.500 -1.206 -0.924 1.103 2.206
H19 2.645 2.011 2.022 -0.003 -0.001 -0.001
H20 0.198 1.819 2.169 -0.001 -0.004 0.010
H21 -2.057 1.612 -0.808 -0.008 -0.001 -0.004
H22 -2.007 2.141 0.872 -0.007 0.000 0.001
H23 -1.486 -0.167 1.595 -0.005 -0.001 0.003
H24 -3.768 -0.131 -0.007 -0.001 0.005 0.007
H25 -0.467 -0.917 -0.568 0.006 -0.004 -0.005
H26 -2.281 -1.662 -2.029 -0.002 -0.008 -0.009
H27 -2.723 -2.645 0.574 0.003 -0.001 -0.006
H28 0.332 -2.513 1.023 -0.007 -0.004 -0.003
H29 -0.814 -3.706 1.785 -0.002 -0.002 -0.003
H30 -0.304 -3.325 -1.247 0.005 -0.002 -0.008
H31 -1.455 -4.529 -0.509 -0.009 -0.008 -0.003
H32 -0.032 1.438 -2.080 0.002 0.001 0.002
H33 2.419 1.647 -2.230 0.008 -0.004 0.006

CS[C@@H]1COC(=O)[C@H]1Oc1ccccc1:

atom x y z Fx Fy Fz
C1 -2.859 0.610 -2.259 -3.436 -0.569 0.666
S2 -3.295 1.216 -0.621 -0.037 0.027 0.030
C3 -2.248 0.138 0.380 0.008 0.007 -0.017
C4 -2.533 0.399 1.858 0.014 -0.010 0.040
O5 -1.687 1.499 2.227 0.010 -0.008 -0.019
C6 -0.683 1.646 1.335 0.009 0.036 0.027
O7 0.138 2.511 1.414 -0.014 -0.021 -0.004
C8 -0.784 0.531 0.286 0.003 -0.028 -0.025
O9 -0.025 -0.595 0.698 0.002 0.005 0.008
C10 1.291 -0.668 0.305 0.007 -0.007 -0.002
C11 1.848 -1.944 0.330 -0.018 0.007 0.001
C12 3.167 -2.123 -0.055 0.031 -0.015 -0.014
C13 3.933 -1.036 -0.468 0.008 0.008 0.009
C14 3.369 0.232 -0.478 0.005 -0.030 -0.003
C15 2.046 0.431 -0.087 -0.019 0.029 -0.007
H16 -3.464 1.171 -2.968 -0.057 -0.031 0.027
H17 -3.092 -0.448 -2.350 -0.080 -0.026 0.005
H18 -1.892 0.767 -2.467 3.602 0.613 -0.725
H19 -2.401 -0.903 0.104 -0.001 -0.004 0.001
H20 -3.560 0.693 2.055 -0.009 -0.001 -0.002
H21 -2.267 -0.465 2.466 -0.008 0.014 -0.014
H22 -0.467 0.881 -0.695 -0.004 0.000 0.006
H23 1.234 -2.775 0.645 -0.006 -0.009 0.004
H24 3.596 -3.116 -0.040 -0.009 0.023 0.004
H25 4.961 -1.178 -0.772 -0.006 0.002 0.004
H26 3.960 1.085 -0.779 0.004 0.006 -0.004
H27 1.635 1.429 -0.051 0.004 -0.017 0.002

CC(=O)N[C@@H]1C[C@H]1[N+](=O)[O-]:

atom x y z Fx Fy Fz
C1 0.386 -2.894 0.917 3.175 1.586 -0.542
C2 0.166 -1.677 0.055 0.059 0.050 -0.044
O3 -0.364 -1.730 -1.035 -0.003 -0.017 0.035
N4 0.583 -0.486 0.589 0.020 -0.022 0.039
C5 0.538 0.700 -0.193 0.003 -0.002 -0.027
C6 0.262 1.994 0.496 0.005 0.048 0.028
C7 -0.804 1.354 -0.343 0.009 0.000 -0.024
N8 -1.095 1.964 -1.638 0.012 -0.001 0.025
O9 -0.166 2.485 -2.241 0.014 0.007 -0.011
O10 -2.249 1.912 -2.025 -0.032 -0.003 -0.008
H11 0.840 -2.661 1.877 0.055 0.020 -0.018
H12 -0.497 -3.339 1.068 -3.335 -1.686 0.566
H13 1.023 -3.589 0.375 0.050 0.047 0.003
H14 1.146 -0.492 1.421 -0.014 0.002 -0.025
H15 1.159 0.737 -1.078 -0.005 -0.001 0.010
H16 0.732 2.873 0.083 -0.007 -0.024 0.006
H17 0.091 1.984 1.562 0.003 -0.002 -0.014
H18 -1.675 0.901 0.095 -0.007 -0.003 0.001

CC(=O)Cc1cc(C2CCC2)[nH]n1:

atom x y z Fx Fy Fz
C1 -2.598 1.821 2.467 -0.005 -0.003 -0.006
C2 -2.106 2.509 1.222 -0.033 -0.074 0.069
O3 -1.473 3.541 1.257 0.003 0.003 -0.031
C4 -2.430 1.827 -0.097 -0.628 -2.286 2.617
C5 -1.599 0.593 -0.252 -0.034 -0.061 0.034
C6 -0.207 0.506 -0.459 -0.007 -0.014 0.006
C7 0.073 -0.846 -0.482 -0.038 -0.002 -0.013
C8 1.339 -1.591 -0.671 0.030 -0.023 0.011
C9 2.566 -1.228 0.205 0.019 -0.035 0.012
C10 3.464 -1.493 -1.022 -0.034 0.007 0.014
C11 2.219 -1.288 -1.910 -0.018 0.031 -0.013
N12 -1.118 -1.463 -0.291 0.033 0.063 -0.006
N13 -2.152 -0.613 -0.146 0.009 0.008 0.013
H14 -2.383 0.754 2.420 0.000 0.015 0.000
H15 -3.683 1.926 2.521 0.009 0.004 0.000
H16 -2.145 2.269 3.345 -0.001 0.003 0.012
H17 -3.479 1.536 -0.116 -0.024 -0.042 0.047
H18 -2.247 2.478 -0.836 0.692 2.425 -2.745
H19 0.488 1.320 -0.572 0.012 0.010 0.001
H20 1.151 -2.665 -0.609 -0.003 0.010 -0.002
H21 2.545 -0.169 0.458 -0.001 0.023 0.001
H22 2.731 -1.809 1.110 -0.010 0.009 -0.020
H23 3.800 -2.528 -1.049 0.008 -0.021 0.003
H24 4.315 -0.838 -1.180 0.019 0.015 -0.004
H25 2.090 -1.917 -2.787 0.001 -0.011 -0.008
H26 2.108 -0.243 -2.199 0.005 -0.013 0.007
H27 -1.290 -2.450 -0.263 -0.003 -0.040 -0.002

N#Cc1ccc(COC(=O)CC2CC2)cc1:

atom x y z Fx Fy Fz
N1 5.835 0.855 1.749 -0.057 0.002 -0.038
C2 4.870 0.902 1.109 0.049 0.014 0.051
C3 3.677 0.957 0.315 -0.021 -0.052 -0.081
C4 3.563 0.150 -0.819 0.005 -0.023 -0.015
C5 2.409 0.209 -1.585 0.060 0.032 0.087
C6 1.363 1.063 -1.232 -0.304 0.213 0.068
C7 0.116 1.095 -2.066 -0.055 -0.002 -0.012
O8 -0.748 -0.014 -1.752 0.024 -0.010 -0.011
C9 -1.556 0.168 -0.686 0.008 0.065 0.028
O10 -1.589 1.185 -0.043 -0.062 -0.058 -0.029
C11 -2.402 -1.054 -0.445 -0.018 0.012 -0.003
C12 -3.145 -0.996 0.856 -0.003 -0.011 0.031
C13 -3.557 -2.282 1.511 0.002 0.016 -0.007
C14 -2.452 -1.450 2.105 -0.005 -0.019 -0.020
C15 1.485 1.862 -0.096 -3.106 2.542 1.107
C16 2.638 1.816 0.676 -0.217 0.218 0.148
H17 4.375 -0.508 -1.093 -0.002 0.003 0.005
H18 2.316 -0.413 -2.465 -0.013 0.008 -0.006
H19 0.353 0.965 -3.118 0.003 -0.014 -0.027
H20 -0.427 2.026 -1.921 0.027 -0.007 0.017
H21 -1.752 -1.929 -0.484 0.014 -0.019 -0.001
H22 -3.085 -1.146 -1.294 0.000 -0.003 0.000
H23 -3.816 -0.157 0.964 -0.003 0.006 -0.005
H24 -4.505 -2.309 2.027 0.008 -0.001 -0.005
H25 -3.282 -3.203 1.019 -0.003 -0.003 0.004
H26 -1.441 -1.817 2.006 0.005 -0.003 0.000
H27 -2.652 -0.916 3.020 -0.004 0.011 0.009
H28 0.422 2.702 0.271 3.655 -2.914 -1.284
H29 2.738 2.434 1.556 0.010 -0.007 -0.010

O=C(/C=C\CCO)Cc1ccncc1:

atom x y z Fx Fy Fz
O1 0.768 -1.268 1.429 0.035 -0.008 0.008
C2 0.199 -1.178 0.354 -0.045 -0.014 -0.005
C3 0.840 -0.671 -0.876 0.028 0.024 0.017
C4 1.880 0.176 -0.908 0.043 -0.078 -0.096
C5 2.601 0.761 0.261 0.119 0.114 0.338
C6 3.862 -0.030 0.617 1.283 0.990 2.696
O7 3.595 -1.382 0.908 0.230 0.615 -0.060
C8 -1.263 -1.571 0.225 -0.002 -0.007 0.011
C9 -2.103 -0.346 -0.027 0.010 0.014 -0.010
C10 -2.720 -0.112 -1.249 -0.010 -0.021 -0.021
C11 -3.453 1.057 -1.425 -0.014 0.037 0.029
N12 -3.603 1.989 -0.482 0.008 -0.031 -0.030
C13 -3.005 1.756 0.690 0.000 0.007 0.027
C14 -2.253 0.621 0.964 -0.005 -0.006 -0.010
H15 0.383 -0.977 -1.809 -0.008 0.010 -0.005
H16 2.239 0.474 -1.889 -0.012 -0.008 0.029
H17 1.950 0.796 1.134 0.005 0.009 -0.023
H18 2.901 1.782 0.022 0.008 -0.008 0.015
H19 4.493 0.613 1.718 -1.815 -1.785 -3.263
H20 4.562 -0.019 -0.220 0.170 0.104 0.304
H21 2.723 -1.427 1.318 -0.051 0.029 0.047
H22 -1.556 -2.062 1.151 0.006 0.001 -0.015
H23 -1.373 -2.273 -0.604 0.003 0.004 0.009
H24 -2.644 -0.828 -2.057 0.007 0.010 0.012
H25 -3.944 1.254 -2.369 0.001 -0.004 -0.006
H26 -3.136 2.517 1.448 0.004 -0.003 -0.005
H27 -1.792 0.493 1.934 0.003 0.004 0.007